Bond dissociation enthalpies of CCCOC(=N)Cc1ccc(C)cc1 (calculated, isolated molecules, 298.15 K, from a machine-learned potential, ±2 kJ/mol)

{"bond": "C-H", "radicals_formed": "CCCOC(=N)Cc1[c]cc(C)cc1 + hydrogen atom, [H]", "bond_dissociation_enthalpy_kj_per_mol": 471.5}
{"bond": "C-H", "radicals_formed": "CCCOC(=N)Cc1c[c]c(C)cc1 + hydrogen atom, [H]", "bond_dissociation_enthalpy_kj_per_mol": 471.1}
{"bond": "C-C", "radicals_formed": "CCCOC(=N)Cc1cc[c]cc1 + methyl radical, [CH3]", "bond_dissociation_enthalpy_kj_per_mol": 433.1}
{"bond": "C-H", "radicals_formed": "[CH2]CCOC(=N)Cc1ccc(C)cc1 + hydrogen atom, [H]", "bond_dissociation_enthalpy_kj_per_mol": 425.3}
{"bond": "C-O", "radicals_formed": "CCC[O] + Cc1ccc(C[C]=N)cc1", "bond_dissociation_enthalpy_kj_per_mol": 417.8}
{"bond": "C-H", "radicals_formed": "C[CH]COC(=N)Cc1ccc(C)cc1 + hydrogen atom, [H]", "bond_dissociation_enthalpy_kj_per_mol": 417.7}
{"bond": "N-H", "radicals_formed": "CCCOC(=[N])Cc1ccc(C)cc1 + hydrogen atom, [H]", "bond_dissociation_enthalpy_kj_per_mol": 412.2}
{"bond": "C-H", "radicals_formed": "CC[CH]OC(=N)Cc1ccc(C)cc1 + hydrogen atom, [H]", "bond_dissociation_enthalpy_kj_per_mol": 410.4}
{"bond": "C-C", "radicals_formed": "[CH2]C(=N)OCCC + Cc1cc[c]cc1", "bond_dissociation_enthalpy_kj_per_mol": 409.8}
{"bond": "C-C", "radicals_formed": "methyl radical, [CH3] + [CH2]COC(=N)Cc1ccc(C)cc1", "bond_dissociation_enthalpy_kj_per_mol": 378.5}
{"bond": "C-H", "radicals_formed": "[CH2]c1ccc(CC(=N)OCCC)cc1 + hydrogen atom, [H]", "bond_dissociation_enthalpy_kj_per_mol": 374.6}
{"bond": "C-C", "radicals_formed": "ethyl radical, [CH2]C + [CH2]OC(=N)Cc1ccc(C)cc1", "bond_dissociation_enthalpy_kj_per_mol": 372.3}
{"bond": "C-H", "radicals_formed": "CCCOC(=N)[CH]c1ccc(C)cc1 + hydrogen atom, [H]", "bond_dissociation_enthalpy_kj_per_mol": 364.3}
{"bond": "C-C", "radicals_formed": "CCCO[C]=N + [CH2]c1ccc(C)cc1", "bond_dissociation_enthalpy_kj_per_mol": 345.5}
{"bond": "C-O", "radicals_formed": "[CH2]CC + Cc1ccc(CC(=N)[O])cc1", "bond_dissociation_enthalpy_kj_per_mol": 341.4}